## Bonds broken and formed (computed, isolated molecules, 298.15 K, bond dissociation enthalpies in kcal/mol, ±0.5 kcal/mol)

C=CCC(N)CC + CCl → C=CC + CCC(N)CCl: ΔH -2.2 kcal/mol
  broken: C-C in C=CCC(N)CC 101.6, C-Cl in CCl 83.6
  formed: C-C in C=CC 101.1, C-Cl in CCC(N)CCl 86.3

C=CCC(N)CC(C)=O + Cl → CC(=O)CC(N)Cl + C=CC: ΔH 2.6 kcal/mol
  broken: C-C in C=CCC(N)CC(C)=O 68.6, Cl-H in Cl 103.0
  formed: C-Cl in CC(=O)CC(N)Cl 81.6, C-H in C=CC 87.4

C=CCC(N)CC(C)C + C → CCC(N)CC(C)C + C=C: ΔH 5.1 kcal/mol
  broken: C-C in C=CCC(N)CC(C)C 100.5, C-H in C 104.7
  formed: C-C in CCC(N)CC(C)C 89.6, C-H in C=C 110.5